Bond lengths and angles (calculated, isolated molecules, atoms numbered as in the SMILES, hydrogens last):

COC(=O)CC[C@H]1CC[C@@H]2CCC[C@H](O)N[C@]2(Cl)O1:

bond: length (Å)
- C1-O2: 1.431
- O2-C3: 1.344
- C3=O4: 1.206
- C3-C5: 1.505
- C5-C6: 1.520
- C6-C7: 1.515
- C7-C8: 1.517
- C8-C9: 1.524
- C9-C10: 1.530
- C10-C11: 1.523
- C11-C12: 1.520
- C12-C13: 1.523
- C13-C14: 1.521
- C14-O15: 1.432
- C14-N16: 1.433
- N16-C17: 1.403
- C17-Cl18: 1.864
- C17-O19: 1.401
- O19-C7: 1.446
- C17-C10: 1.529
- C1-H20: 1.087
- C1-H21: 1.084
- C1-H22: 1.087
- C5-H23: 1.089
- C5-H24: 1.092
- C6-H25: 1.091
- C6-H26: 1.090
- C7-H27: 1.092
- C8-H28: 1.094
- C8-H29: 1.091
- C9-H30: 1.091
- C9-H31: 1.092
- C10-H32: 1.093
- C11-H33: 1.091
- C11-H34: 1.093
- C12-H35: 1.091
- C12-H36: 1.091
- C13-H37: 1.093
- C13-H38: 1.092
- C14-H39: 1.094
- O15-H40: 0.961
- N16-H41: 1.007

angle: value (degrees)
- C1-O2-C3: 114.5
- O2-C3-O4: 123.1
- O2-C3-C5: 111.2
- O4-C3-C5: 125.7
- C3-C5-C6: 112.8
- C5-C6-C7: 113.4
- C6-C7-C8: 112.6
- C6-C7-O19: 105.6
- C8-C7-O19: 110.5
- C7-C8-C9: 110.9
- C8-C9-C10: 109.5
- C9-C10-C11: 113.9
- C9-C10-C17: 107.6
- C11-C10-C17: 117.3

COC(=O)CCO[C@](Cc1ccnnn1)(NO)SC:

bond: length (Å)
- C1-O2: 1.435
- O2-C3: 1.338
- C3=O4: 1.206
- C3-C5: 1.509
- C5-C6: 1.514
- C6-O7: 1.430
- O7-C8: 1.393
- C8-C9: 1.539
- C9-C10: 1.498
- C10:C11: 1.384
- C11:C12: 1.377
- C12:N13: 1.338
- N13:N14: 1.319
- N14:N15: 1.322
- C8-N16: 1.463
- N16-O17: 1.434
- C8-S18: 1.837
- S18-C19: 1.800
- N15:C10: 1.341
- C1-H20: 1.084
- C1-H21: 1.086
- C1-H22: 1.087
- C5-H23: 1.093
- C5-H24: 1.086
- C6-H25: 1.089
- C6-H26: 1.088
- C9-H27: 1.089
- C9-H28: 1.088
- C11-H29: 1.080
- C12-H30: 1.080
- N16-H31: 1.021
- O17-H32: 0.960
- C19-H33: 1.086
- C19-H34: 1.088
- C19-H35: 1.087

angle: value (degrees)
- C1-O2-C3: 115.0
- O2-C3-O4: 123.9
- O2-C3-C5: 110.9
- O4-C3-C5: 125.1
- C3-C5-C6: 111.8
- C5-C6-O7: 111.0
- C6-O7-C8: 118.3
- O7-C8-C9: 105.0
- O7-C8-N16: 108.5
- O7-C8-S18: 113.5
- C9-C8-N16: 113.0
- C9-C8-S18: 110.8
- N16-C8-S18: 106.1
- C8-C9-C10: 110.2

COC(=O)CCO[C@]1(C#N)CCCC[C@@H]1Oc1cccc(C)n1:

bond: length (Å)
- C1-O2: 1.431
- O2-C3: 1.343
- C3=O4: 1.203
- C3-C5: 1.508
- C5-C6: 1.512
- C6-O7: 1.426
- O7-C8: 1.410
- C8-C9: 1.483
- C9#N10: 1.157
- C8-C11: 1.528
- C11-C12: 1.525
- C12-C13: 1.525
- C13-C14: 1.525
- C14-C15: 1.520
- C15-O16: 1.426
- O16-C17: 1.355
- C17:C18: 1.400
- C18:C19: 1.377
- C19:C20: 1.397
- C20:C21: 1.384
- C21-C22: 1.498
- C21:N23: 1.348
- C15-C8: 1.548
- N23:C17: 1.316
- C1-H24: 1.087
- C1-H25: 1.084
- C1-H26: 1.087
- C5-H27: 1.092
- C5-H28: 1.088
- C6-H29: 1.091
- C6-H30: 1.091
- C11-H31: 1.090
- C11-H32: 1.089
- C12-H33: 1.093
- C12-H34: 1.090
- C13-H35: 1.091
- C13-H36: 1.090
- C14-H37: 1.090
- C14-H38: 1.092
- C15-H39: 1.087
- C18-H40: 1.079
- C19-H41: 1.081
- C20-H42: 1.080
- C22-H43: 1.090
- C22-H44: 1.089
- C22-H45: 1.087

angle: value (degrees)
- C1-O2-C3: 114.5
- O2-C3-O4: 123.5
- O2-C3-C5: 111.4
- O4-C3-C5: 125.0
- C3-C5-C6: 112.9
- C5-C6-O7: 106.2
- C6-O7-C8: 116.7
- O7-C8-C9: 110.7
- O7-C8-C11: 106.4
- O7-C8-C15: 111.8
- C9-C8-C11: 109.4
- C9-C8-C15: 108.2
- C11-C8-C15: 110.4
- C8-C9-N10: 179.5